# Geometry of CO[C@@H](O)CBr, C3H7BrO2 (calculated, gas phase, Å, at the energy minimum)

13
C3H7BrO2
H 2.462 0.450 0.481
H 0.590 0.690 -1.710
C 0.472 -0.194 -0.014
O -0.816 0.164 0.380
H 0.697 -1.215 0.318
Br 1.266 2.555 -0.025
C 1.437 0.750 0.670
H 1.233 0.806 1.733
H -1.830 -0.851 -1.122
H -1.595 -1.757 0.390
H -2.750 -0.406 0.334
O 0.631 -0.222 -1.401
C -1.797 -0.770 -0.036

Rotational constants (GHz): 4.974, 1.144, 1.081